## Computed bond dissociation enthalpies (gas phase, 298.15 K, some bonds left out, from a machine-learned potential, ±0.5 kcal/mol)

### CNc1c[nH]nn1

bond	radicals formed	bond dissociation enthalpy (kcal/mol)
C-H	CNc1[c][nH]nn1 + [H]	112.4
C-N	C[NH] + [c]1c[nH]nn1	107.1
C-H	[CH2]Nc1c[nH]nn1 + [H]	92.1
N-H	CNC1=C[N]N=N1 + [H]	88.6
N-H	C[N]c1c[nH]nn1 + [H]	87.5
C-N	[CH3] + [NH]c1c[nH]nn1	71.5

### CC(=O)C1CCC(O)CC1

bond	radicals formed	bond dissociation enthalpy (kcal/mol)
O-H	CC(=O)C1CCC([O])CC1 + [H]	105.8
C-H	CC(=O)C1C[CH]C(O)CC1 + [H]	99.7
C-H	CC(=O)C1[CH]CC(O)CC1 + [H]	99.5
C-O	CC(=O)C1CC[CH]CC1 + [OH]	96.0
C-H	[CH2]C(=O)C1CCC(O)CC1 + [H]	95.9
C-H	CC(=O)C1CC[C](O)CC1 + [H]	94.2
C-H	CC(=O)[C]1CCC(O)CC1 + [H]	89.1
C-C	[CH3] + O=[C]C1CCC(O)CC1	84.0
C-C	C[C]=O + OC1CC[CH]CC1	82.3

### CC(=O)C=C(O)[Si](C)(C)C

bond	radicals formed	bond dissociation enthalpy (kcal/mol)
C-H	CC(=O)[C]=C(O)[Si](C)(C)C + [H]	114.3
C-O	CC(=O)C=[C][Si](C)(C)C + [OH]	109.4
C-C	C[C]=O + [CH]=C(O)[Si](C)(C)C	104.0
C-H	[CH2][Si](C)(C)C(O)=CC(C)=O + [H]	101.3
O-H	CC(=O)C=C([O])[Si](C)(C)C + [H]	96.8
C-H	[CH2]C(=O)C=C(O)[Si](C)(C)C + [H]	95.9
C-Si	CC(=O)C=C(O)[Si](C)C + [CH3]	91.6
C-C	[CH3] + C[Si](C)(C)C(O)=C[C]=O	87.9

### NC(O)C(=O)NCC1CC1

bond	radicals formed	bond dissociation enthalpy (kcal/mol)
N-H	NC(O)C(=O)[N]CC1CC1 + [H]	111.1
C-H	NC(O)C(=O)NCC1[CH]C1 + [H]	108.9
O-H	NC([O])C(=O)NCC1CC1 + [H]	107.5
C-H	NC(O)C(=O)NC[C]1CC1 + [H]	106.8
C-N	NC(O)[C]=O + [NH]CC1CC1	103.7
N-H	[NH]C(O)C(=O)NCC1CC1 + [H]	102.2
C-N	[NH]C(=O)C(N)O + [CH2]C1CC1	97.9
C-C	[CH2]NC(=O)C(N)O + [CH]1CC1	92.6
C-H	NC(O)C(=O)N[CH]C1CC1 + [H]	92.2
C-C	N[CH]O + O=[C]NCC1CC1	87.7
C-O	N[CH]C(=O)NCC1CC1 + [OH]	86.5
C-H	N[C](O)C(=O)NCC1CC1 + [H]	85.1
C-N	[NH2] + O=C([CH]O)NCC1CC1	80.3

### COC(=O)COc1cnc(CO)[nH]1

bond	radicals formed	bond dissociation enthalpy (kcal/mol)
C-H	COC(=O)COc1[c]nc(CO)[nH]1 + [H]	118.7
C-O	COC(=O)C[O] + OCc1nc[c][nH]1	109.1
O-H	COC(=O)COc1cnc(C[O])[nH]1 + [H]	105.9
C-C	COC(=O)COc1cn[c][nH]1 + [CH2]O	105.6
C-O	C[O] + O=[C]COc1cnc(CO)[nH]1	101.6
C-H	[CH2]OC(=O)COc1cnc(CO)[nH]1 + [H]	100.2
C-H	COC(=O)[CH]Oc1cnc(CO)[nH]1 + [H]	92.5
C-O	[CH3] + [O]C(=O)COc1cnc(CO)[nH]1	91.4
C-C	CO[C]=O + [CH2]Oc1cnc(CO)[nH]1	91.1
C-H	COC(=O)COc1cnc([CH]O)[nH]1 + [H]	82.4
C-O	[CH2]c1ncc(OCC(=O)OC)[nH]1 + [OH]	82.1
N-H	COC(=O)COC1=CN=C(CO)[N]1 + [H]	81.5
C-O	[CH2]C(=O)OC + [O]c1cnc(CO)[nH]1	44.5

### C#Cc1cnc(N)nc1

bond	radicals formed	bond dissociation enthalpy (kcal/mol)
C-C	[C]#C + Nc1nc[c]cn1	142.7
C-H	[C]#Cc1cnc(N)nc1 + [H]	128.6
C-N	C#Cc1cn[c]nc1 + [NH2]	112.6
C-H	C#Cc1[c]nc(N)nc1 + [H]	107.5
N-H	C#Cc1cnc([NH])nc1 + [H]	103.2

### C=CCCO[SiH2]CC#N

bond	radicals formed	bond dissociation enthalpy (kcal/mol)
C-C	[CH2][SiH2]OCCC=C + [C]#N	120.9
O-Si	C=CCC[O] + N#CC[SiH2]	117.3
C-H	[CH]=CCCO[SiH2]CC#N + [H]	111.4
C-H	C=[C]CCO[SiH2]CC#N + [H]	108.0
C-C	[CH]=C + [CH2]CO[SiH2]CC#N	101.6
C-O	[CH2]CC=C + N#CC[SiH2][O]	98.8
C-H	C=CC[CH]O[SiH2]CC#N + [H]	97.3
Si-H	C=CCCO[SiH]CC#N + [H]	94.3
C-H	C=CCCO[SiH2][CH]C#N + [H]	93.3
C-H	C=C[CH]CO[SiH2]CC#N + [H]	87.0
C-Si	C=CCCO[SiH2] + [CH2]C#N	85.5
C-C	[CH2]C=C + [CH2]O[SiH2]CC#N	74.3

### C=CC([SiH3])CC(C=C)C1CO1

bond	radicals formed	bond dissociation enthalpy (kcal/mol)
C-H	[CH]=CC([SiH3])CC(C=C)C1CO1 + [H]	111.7
C-H	[CH]=CC(CC([SiH3])C=C)C1CO1 + [H]	110.9
C-H	C=[C]C([SiH3])CC(C=C)C1CO1 + [H]	108.1
C-H	C=[C]C(CC([SiH3])C=C)C1CO1 + [H]	107.9
C-H	C=CC([SiH3])CC(C=C)C1[CH]O1 + [H]	103.9
C-H	C=CC([SiH3])CC(C=C)[C]1CO1 + [H]	102.5
C-C	C=CC([SiH3])C[CH]C1CO1 + [CH]=C	98.0
C-H	C=CC([SiH3])[CH]C(C=C)C1CO1 + [H]	97.5
C-C	[CH]=C + C=CC(C[CH][SiH3])C1CO1	97.5
Si-H	C=CC([SiH2])CC(C=C)C1CO1 + [H]	92.4
C-H	C=C[C]([SiH3])CC(C=C)C1CO1 + [H]	83.1
C-H	C=C[C](CC([SiH3])C=C)C1CO1 + [H]	81.9
C-C	C=C[CH]CC([SiH3])C=C + [CH]1CO1	81.8
C-C	C=C[CH][SiH3] + [CH2]C(C=C)C1CO1	73.6
C-C	[CH2]C([SiH3])C=C + C=C[CH]C1CO1	71.8
C-Si	C=C[CH]CC(C=C)C1CO1 + [SiH3]	70.2